Geometry (computed, isolated molecules, Å, at the energy minimum)

23
C7H13NO2
H 2.3824 0.2633 1.7379
C -0.8161 0.4164 -0.9082
H -2.7414 2.4365 -2.4242
H -0.3325 -1.9072 2.7228
C 0.6833 -1.5946 2.4874
H -0.7716 -2.1020 0.4623
H 0.8604 -2.4972 -0.1138
C 0.1858 -1.6720 0.1537
H -1.3738 2.9987 -0.0368
H 2.0327 0.1840 0.0089
H -1.1347 0.6634 0.0943
H 2.7452 -1.2190 0.8268
H -1.2135 3.2910 -2.3472
H 1.3232 -2.4889 2.4462
C -0.0781 -0.8566 -1.0996
O -2.1765 2.8939 -0.5521
C 2.0343 -0.3864 0.9370
H 1.0427 -0.9547 3.2915
H -0.7312 0.9129 -2.9295
O 0.2769 -1.2557 -2.1907
C -1.8108 2.5124 -1.8601
C -1.0772 1.2143 -1.9461
N 0.6906 -0.8526 1.2394
SMILES: CN(C)CC(=O)/C=C/CO

23
C7H13NO2
H -2.0809 1.5160 1.1560
H 2.0383 -3.4364 1.5454
C 1.2531 -0.6315 -0.1894
N -0.4591 1.6914 -0.2092
O 1.1069 -3.7917 -0.2018
C -0.8475 0.5561 -1.0199
H -0.6106 3.7700 -0.1930
C -0.9813 1.5517 1.1405
C 1.9067 -1.5964 0.4765
H -0.6021 0.6372 1.5950
H 0.4083 -2.7647 1.4548
H 2.9390 -1.4025 0.7431
H 0.3584 -3.4022 -0.6699
C -0.1575 -0.7314 -0.6110
H -0.6524 2.3937 1.7460
C 1.3329 -2.9280 0.8930
H -0.5505 0.7490 -2.0552
H -2.0252 2.9617 -0.8947
H -1.9305 0.3673 -1.0144
O -0.7642 -1.7889 -0.6799
H 1.7462 0.3058 -0.4054
H -0.4989 3.0446 -1.7999
C -0.9289 2.9292 -0.8064
SMILES: CN(C)CC(=O)/C=C\CO

28
C8H15NO3S
C 1.0555 -0.3813 1.5793
S 2.1750 -1.0047 -1.9715
C 2.6757 -0.6437 -0.2918
H -2.0042 -0.9879 1.0962
O 1.8855 0.2483 -2.6064
H 0.3410 -2.1392 -2.7860
H 0.8234 -2.7747 -1.1897
N -1.4154 0.8491 0.2730
C 0.6523 -1.8766 -1.7776
H -1.1947 2.6630 -0.7404
H -0.0737 -1.2173 -1.3064
C 1.5862 0.0622 0.4356
O 3.1484 -1.8921 -2.5338
C -2.4337 -0.1542 0.5416
H 2.9671 -1.5790 0.1823
H 1.4435 -1.2605 2.0802
H -1.6313 1.7185 2.2098
H 3.5587 -0.0180 -0.4369
H -2.8244 -0.5326 -0.4014
H 1.1838 0.9419 -0.0495
C -0.8585 1.3520 1.5205
H -3.2704 0.2503 1.1298
C -0.0773 0.2790 2.2629
O -0.3867 -0.0490 3.3920
H -2.7819 2.4654 0.0350
H -0.1873 2.1828 1.2903
H -2.3804 1.5551 -1.4351
C -1.9763 1.9435 -0.5021
SMILES: CN(C)CC(=O)/C=C/CS(C)(=O)=O

28
C8H15NO3S
H -0.2792 -2.4520 -0.2827
H 1.0119 -3.4897 2.9199
S 0.1163 2.7476 -2.6760
H 0.4874 0.5967 -3.3426
H -0.2260 -0.1797 2.5794
O -0.8148 2.9622 -3.7436
H -0.6318 4.4888 -1.3671
H 0.1001 3.2008 -0.3671
C -0.5682 -0.8045 1.7486
C -0.4680 0.0460 0.4961
N 0.2691 -1.9843 1.6848
H -0.6171 -2.9476 3.3656
H 0.4086 -3.7864 0.6422
H -1.5497 2.9836 -1.0302
H 1.7072 -0.0729 0.5777
C 0.1749 0.9868 -2.3726
C -0.5684 3.4168 -1.1953
O 1.4686 3.2126 -2.7985
C 0.8910 0.2143 -0.0703
H 2.2038 0.7303 -1.6025
H 0.7937 -1.9228 3.7055
H -1.6310 -1.0307 1.9148
C 0.3627 -2.6190 2.9883
C -0.2485 -2.9212 0.7002
O -1.4572 0.5863 0.0350
C 1.1647 0.6351 -1.3140
H -0.8378 0.6689 -2.1464
H -1.2625 -3.2662 0.9506
SMILES: CN(C)CC(=O)/C=C\CS(C)(=O)=O

24
C7H12N2O3
H -2.6289 -0.4949 1.5700
H -3.3917 2.2675 0.5963
O 1.2800 -0.6778 1.3052
C 0.7610 0.2997 -0.7829
O 3.1879 -3.5393 -1.9957
H 3.2137 -1.2515 -0.3815
H 0.0383 1.9809 1.4806
H -3.2649 -0.0201 -0.0204
H -1.9578 3.1152 1.1846
N -1.6439 1.1313 0.6132
H 1.8279 -2.3246 -0.4538
H 0.1778 1.0825 -1.2454
H -0.5756 0.5833 2.3816
H -1.7383 -0.8954 0.0881
H 1.6736 -0.2480 -2.5864
O 3.4496 -1.6934 -3.1015
C -0.4180 0.9922 1.3737
C 2.3961 -1.5921 -1.0153
C -2.3561 -0.1362 0.5664
C -2.4865 2.1638 1.1916
C 0.6017 0.1140 0.6750
C 1.5768 -0.4554 -1.5295
N 3.0554 -2.3357 -2.1409
H -2.7780 1.9339 2.2271
SMILES: CN(C)CC(=O)/C=C\C[N+](=O)[O-]

23
C8H12N2O
N 1.6841 1.6094 1.8629
C 1.7274 1.4569 0.7177
H 2.2711 2.1278 -1.1767
C -1.1180 -0.0117 0.9768
H -1.1419 2.5703 -1.3590
H -2.0279 -0.5742 1.2377
H -2.3772 1.7436 0.5152
C -0.8487 -1.6298 -0.7731
H -0.6552 0.2974 1.9165
C 0.4391 1.0791 -1.4237
H -1.5308 -2.3627 -0.3205
C -0.7889 1.6929 -0.8306
C 0.5812 -1.7022 1.1377
H 2.3978 0.3857 -0.9533
C 1.7894 1.2577 -0.7248
O 0.4311 0.6077 -2.5383
H -0.0717 -2.4023 1.6775
H 1.1244 -1.0997 1.8628
H 1.2949 -2.2853 0.5575
C -1.4838 1.2167 0.2030
H -0.1093 -2.1593 -1.3714
H -1.4161 -0.9816 -1.4366
N -0.1710 -0.8364 0.2426
SMILES: CN(C)C/C=C\C(=O)CC#N